Calculated positions (Å), relaxed molecules. Atoms in no particular order

{"atoms": ["C", "H", "H", "C", "C", "H", "C", "C", "C", "C", "H", "H", "H", "C", "O", "C", "C", "C", "F", "H", "H", "C", "F", "H", "N", "F", "H"],
 "positions": [[0.28, 0.01, 0.39], [4.04, 0.98, -2.87], [3.14, 2.52, -2.92], [-1.13, -1.23, 2.17], [2.37, 1.19, 0.75], [3.1, 1.63, 1.4], [3.95, 1.97, -2.42], [1.65, 0.69, -1.5], [2.58, 1.25, -0.63], [-0.91, -0.63, 0.94], [1.79, 0.72, -2.57], [-0.18, -0.4, -1.67], [4.88, 2.51, -2.53], [-3.03, -1.35, 0.99], [3.72, 1.88, -1.03], [0.51, 0.07, -0.98], [-2.47, -1.68, 2.2], [-4.38, -1.62, 0.44], [-4.83, -0.58, -0.28], [-0.4, -1.34, 2.95], [-2.98, -2.19, 3.0], [1.23, 0.58, 1.25], [-4.4, -2.68, -0.38], [1.07, 0.56, 2.32], [-2.08, -0.73, 0.23], [-5.26, -1.86, 1.41], [-2.25, -0.28, -0.65]]}

SMILES: COc1ccc(-c2ccc(C(F)(F)F)[nH]2)cc1

---

{"atoms": ["H", "C", "F", "H", "C", "H", "H", "O", "H", "C", "H", "Cl", "C"],
 "positions": [[-1.23, 0.75, -2.59], [-0.4, 0.58, -1.92], [-0.79, -1.02, 2.06], [-1.68, -0.04, -0.26], [-0.65, 0.13, -0.56], [0.72, -1.7, 0.95], [0.02, 1.26, 1.13], [-0.19, -0.79, -1.56], [1.31, 0.59, 0.12], [0.43, -0.79, 1.47], [0.51, 1.13, -2.13], [1.62, -0.51, 2.75], [0.33, 0.4, 0.55]]}

SMILES: F[C@H](Cl)C[C@H]1CO1